## Heats of reaction, calculated (gas phase, 298.15 K, ±3 kJ/mol)

| reaction | type | ΔH (kJ/mol) | ΔG (kJ/mol) |
| --- | --- | --- | --- |
| CC(=O)NC1CCN(C=O)C1 + ClCl (chlorine) -> CC(=O)NC1(Cl)CCN(C=O)C1 + Cl (hydrogen chloride) | chlorination of a saturated carbon | -127 | -123 |
| CC(=O)NC1CCN(C=O)C1 + ClCl (chlorine) -> CC(=O)NC1CC(Cl)N(C=O)C1 + Cl (hydrogen chloride) | chlorination of a saturated carbon | -136 | -133 |
| CC(=O)NC1CCN(C=O)C1 + C (methane) -> CC (ethane) + O=CNC1CCN(C=O)C1 | exchange of groups with methane | 38 | 37 |
| CC(=O)NC1CCN(C=O)C1 + O (water) -> CC(=O)O (acetic acid) + NC1CCN(C=O)C1 | hydrolysis of the C(=O)-N bond | 22 | 17 |
| CC(=O)NC1CCN(CN)C1 + O (water) -> CC(=O)O (acetic acid) + NCN1CCC(N)C1 | hydrolysis of the C(=O)-N bond | 28 | 23 |
| CC(=O)NC1CCN(CN)C1 + ClCl (chlorine) -> CC(=O)NC1CC(Cl)N(CN)C1 + Cl (hydrogen chloride) | chlorination of a saturated carbon | -148 | -146 |
| CC(=O)NC1CCN(CN)C1 + C (methane) -> CC (ethane) + NCN1CCC(NC=O)C1 | exchange of groups with methane | 37 | 36 |
| CC(=O)NC1CCN(CN)C1 + ClCl (chlorine) -> NCN1CCC(NC(=O)CCl)C1 + Cl (hydrogen chloride) | chlorination of a saturated carbon | -113 | -108 |